## Conformers of C=CO[C@@H](/C=C/c1ccco1)Oc1ccccc1 (computed, isolated molecules, atoms numbered as in the SMILES, hydrogens last, machine-learned potential, ±0.4 kJ/mol)

conformer: shape | relative energy (kJ/mol)
1: C1-C2-O3-C4 178°; C2-O3-C4-C5 -61°; O3-C4-C5-C6 134°; C5-C6-C7-C8 -179°; O3-C4-O12-C13 74° | 0.0
2: C1-C2-O3-C4 177°; C2-O3-C4-C5 -69°; O3-C4-C5-C6 -14°; C5-C6-C7-C8 -179°; O3-C4-O12-C13 71° | 0.9
3: C1-C2-O3-C4 178°; C2-O3-C4-C5 169°; O3-C4-C5-C6 124°; C5-C6-C7-C8 -179°; O3-C4-O12-C13 147° | 6.4
4: C1-C2-O3-C4 166°; C2-O3-C4-C5 77°; O3-C4-C5-C6 -120°; C5-C6-C7-C8 179°; O3-C4-O12-C13 77° | 8.4